Computed conformers (isolated molecules, atoms numbered as in the SMILES, hydrogens last, machine-learned potential, ±0.4 kJ/mol)

O=C(Nc1nnn[nH]1)c1cnncc1F:

conformer: shape | energy above the lowest (kJ/mol)
- 1: O1-C2-N3-C4 0°; C2-N3-C4-N5 180°; O1-C2-C9-C10 1°; hydrogen bond N8-H···O1 2.14 Å | 0.0
- 2: O1-C2-N3-C4 0°; C2-N3-C4-N5 178°; O1-C2-C9-C10 136°; hydrogen bond N8-H···O1 2.15 Å | 14.5

O=C(Nc1nnn[nH]1)c1nnsn1:

- 1: O1-C2-N3-C4 1°; C2-N3-C4-N5 180°; O1-C2-C9-N10 -180°; hydrogen bond N8-H···O1 2.15 Å | 0.0
- 2: O1-C2-N3-C4 0°; C2-N3-C4-N5 -180°; O1-C2-C9-N10 0°; hydrogen bond N8-H···O1 2.16 Å | 3.7

O=C(Nc1nnnc2c1CCS[C@@H]2Cl)c1ncccn1:

- 1: O1-C2-N3-C4 9°; C2-N3-C4-N5 129°; O1-C2-C15-N16 -168° | 0.0
- 2: O1-C2-N3-C4 12°; C2-N3-C4-N5 131°; O1-C2-C15-N16 -172° | 2.4
- 3: O1-C2-N3-C4 -12°; C2-N3-C4-N5 -135°; O1-C2-C15-N16 169° | 5.3
- 4: O1-C2-N3-C4 -1°; C2-N3-C4-N5 -4°; O1-C2-C15-N16 2°; hydrogen bond N3-H···N20 2.05 Å | 20.8

O=C(Nc1nnnc2cscc12)[C@@H]1CN[C@@H]2CCCO[C@@H]21:

- 1: O1-C2-N3-C4 4°; C2-N3-C4-N5 167°; O1-C2-C13-C14 -78°; N15 on C16 axial; C13 on C21 equatorial; hydrogen bond N3-H···O20 1.83 Å | 0.0
- 2: O1-C2-N3-C4 -4°; C2-N3-C4-N5 -163°; O1-C2-C13-C14 -103°; N15 on C16 axial; C13 on C21 equatorial; hydrogen bond N3-H···O20 1.85 Å | 0.6
- 3: O1-C2-N3-C4 12°; C2-N3-C4-N5 160°; O1-C2-C13-C14 7°; N15 on C16 axial; C13 on C21 equatorial | 3.1
- 4: O1-C2-N3-C4 177°; C2-N3-C4-N5 7°; O1-C2-C13-C14 9°; N15 on C16 axial; C13 on C21 equatorial | 8.1
- 5: O1-C2-N3-C4 -5°; C2-N3-C4-N5 -159°; O1-C2-C13-C14 -101°; hydrogen bond N3-H···O20 1.84 Å | 12.4

O=C(Nc1nnnc2cscc12)[C@@H]1CN[C@H]2CCCO[C@H]21:

- 1: O1-C2-N3-C4 7°; C2-N3-C4-N5 160°; O1-C2-C13-C14 40°; N15 on C16 axial; C13 on C21 equatorial | 0.0
- 2: O1-C2-N3-C4 -7°; C2-N3-C4-N5 -163°; O1-C2-C13-C14 82°; N15 on C16 axial; C13 on C21 equatorial | 0.7
- 3: O1-C2-N3-C4 -3°; C2-N3-C4-N5 -163°; O1-C2-C13-C14 -149°; hydrogen bond N3-H···N15 1.94 Å | 4.7
- 4: O1-C2-N3-C4 3°; C2-N3-C4-N5 170°; O1-C2-C13-C14 -140°; hydrogen bond N3-H···N15 1.94 Å | 5.3
- 5: O1-C2-N3-C4 -179°; C2-N3-C4-N5 0°; O1-C2-C13-C14 102°; N15 on C16 axial; C13 on C21 equatorial | 8.1

O=C(Nc1nnncc1CNc1ccccc1)c1ccn[nH]1:

- 1: O1-C2-N3-C4 -2°; C2-N3-C4-N5 143°; C8-C9-C10-N11 139°; C9-C10-N11-C12 -79°; C10-N11-C12-C13 -168° | 0.0
- 2: O1-C2-N3-C4 0°; C2-N3-C4-N5 143°; C8-C9-C10-N11 138°; C9-C10-N11-C12 -83°; C10-N11-C12-C13 18° | 0.0
- 3: O1-C2-N3-C4 9°; C2-N3-C4-N5 132°; C8-C9-C10-N11 23°; C9-C10-N11-C12 60°; C10-N11-C12-C13 -166° | 1.9
- 4: O1-C2-N3-C4 -10°; C2-N3-C4-N5 -131°; C8-C9-C10-N11 70°; C9-C10-N11-C12 -178°; C10-N11-C12-C13 -162°; hydrogen bond N11-H···O1 2.22 Å | 2.2
- 5: O1-C2-N3-C4 -11°; C2-N3-C4-N5 -126°; C8-C9-C10-N11 6°; C9-C10-N11-C12 87°; C10-N11-C12-C13 -15° | 2.5